Vibrations (computed, gas phase, harmonic):

C[Si](C)(C)/C=C/C=C/C=C/C1CC1, C12H20Si

Frequencies (harmonic, cm-1): 22, 32, 45, 55, 102, 109, 139, 151, 165, 174, 174, 186, 201, 213, 217, 273, 295, 306, 351, 428, 447, 498, 588, 627, 676, 700, 701, 741, 746, 780, 790, 799, 824, 830, 856, 863, 865, 888, 897, 920, 951, 996, 1023, 1034, 1049, 1080, 1108, 1133, 1144, 1173, 1204, 1209, 1232, 1268, 1286, 1286, 1294, 1316, 1329, 1330, 1356, 1412, 1458, 1460, 1462, 1470, 1470, 1472, 1479, 1515, 1610, 1665, 1694, 3027, 3027, 3028, 3092, 3108, 3109, 3110, 3112, 3114, 3115, 3125, 3132, 3138, 3144, 3147, 3153, 3156, 3159, 3236, 3249
Zero-point energy: 177.4 kcal/mol
Entropy at 298.15 K (vibrations below 60 cm^-1 counted as 60): 559.5 J/(mol K)
Rotational constants (GHz): 2.254, 0.160, 0.159

C[Si](C)(C)/C=C/C=C/C=C\C1CC1, C12H20Si

Frequencies (harmonic, cm-1): 19, 38, 43, 54, 93, 108, 152, 162, 170, 175, 178, 183, 203, 213, 218, 281, 291, 301, 349, 426, 474, 522, 621, 676, 677, 700, 701, 733, 742, 759, 777, 792, 816, 826, 844, 862, 865, 888, 897, 942, 966, 985, 998, 1036, 1056, 1081, 1108, 1129, 1144, 1149, 1206, 1208, 1228, 1255, 1286, 1286, 1293, 1302, 1320, 1335, 1378, 1448, 1458, 1461, 1462, 1470, 1471, 1473, 1479, 1514, 1604, 1656, 1676, 3027, 3027, 3028, 3094, 3108, 3109, 3110, 3113, 3114, 3115, 3126, 3139, 3141, 3142, 3143, 3148, 3162, 3172, 3230, 3243
Zero-point energy: 177.5 kcal/mol
Entropy at 298.15 K (vibrations below 60 cm^-1 counted as 60): 557.7 J/(mol K)
Rotational constants (GHz): 1.653, 0.194, 0.186

C1CC[C@H]2NCCNC[C@@H]2C1, C9H18N2

Frequencies (harmonic, cm-1): 89, 108, 151, 218, 273, 303, 334, 349, 374, 400, 440, 489, 521, 566, 584, 727, 770, 788, 842, 866, 888, 894, 904, 942, 973, 983, 1024, 1031, 1069, 1096, 1098, 1130, 1134, 1152, 1161, 1192, 1210, 1240, 1244, 1278, 1287, 1296, 1308, 1325, 1336, 1353, 1369, 1378, 1380, 1387, 1392, 1398, 1406, 1416, 1483, 1490, 1491, 1496, 1502, 1507, 1508, 1511, 1520, 2923, 2946, 3000, 3007, 3011, 3016, 3020, 3024, 3037, 3054, 3058, 3059, 3065, 3075, 3081, 3084, 3529, 3531
Zero-point energy: 170.0 kcal/mol
Entropy at 298.15 K (vibrations below 60 cm^-1 counted as 60): 402.7 J/(mol K)
Rotational constants (GHz): 2.010, 0.842, 0.644

COc1ccc(CC(=O)CC(C)=O)cc1, C12H14O3

Frequencies (harmonic, cm-1): 20, 42, 47, 69, 77, 102, 143, 150, 186, 234, 263, 305, 337, 356, 379, 423, 435, 456, 491, 514, 543, 585, 618, 646, 725, 762, 792, 830, 839, 844, 857, 884, 937, 958, 982, 998, 1032, 1040, 1082, 1125, 1170, 1177, 1183, 1197, 1201, 1214, 1229, 1265, 1287, 1316, 1338, 1346, 1357, 1398, 1439, 1453, 1464, 1472, 1480, 1486, 1506, 1517, 1555, 1628, 1665, 1769, 1774, 3022, 3038, 3048, 3062, 3090, 3101, 3111, 3118, 3160, 3163, 3170, 3180, 3206, 3218
Zero-point energy: 148.2 kcal/mol
Entropy at 298.15 K (vibrations below 60 cm^-1 counted as 60): 517.3 J/(mol K)
Rotational constants (GHz): 1.043, 0.365, 0.308

COCOC(=O)c1cc(C(C)C)c2c(F)ncnc2c1C, C15H17FN2O3

Frequencies (harmonic, cm-1): 21, 26, 40, 64, 79, 85, 96, 115, 119, 152, 184, 199, 210, 228, 242, 260, 281, 282, 302, 325, 346, 359, 389, 418, 429, 434, 482, 503, 546, 553, 573, 593, 661, 681, 686, 709, 744, 793, 819, 836, 881, 896, 926, 941, 946, 965, 980, 980, 993, 1012, 1049, 1059, 1111, 1131, 1140, 1158, 1180, 1186, 1210, 1223, 1251, 1256, 1274, 1305, 1334, 1345, 1348, 1362, 1373, 1403, 1404, 1421, 1425, 1435, 1443, 1476, 1482, 1488, 1494, 1494, 1500, 1502, 1510, 1514, 1515, 1521, 1522, 1614, 1646, 1650, 1782, 3028, 3035, 3037, 3059, 3074, 3091, 3098, 3107, 3119, 3120, 3131, 3135, 3156, 3170, 3175, 3199, 3235
Zero-point energy: 191.4 kcal/mol
Entropy at 298.15 K (vibrations below 60 cm^-1 counted as 60): 612.2 J/(mol K)
Rotational constants (GHz): 0.500, 0.201, 0.152

N#Cc1ccc(/C=C/c2ccc(N)cc2)cc1, C15H12N2

Frequencies (harmonic, cm-1): 14, 34, 49, 66, 124, 140, 175, 187, 256, 272, 298, 359, 380, 406, 413, 443, 462, 473, 516, 548, 556, 561, 597, 651, 659, 720, 738, 744, 809, 821, 826, 845, 847, 855, 882, 889, 950, 970, 972, 986, 989, 1030, 1036, 1089, 1131, 1148, 1196, 1199, 1218, 1228, 1249, 1295, 1315, 1323, 1333, 1349, 1362, 1367, 1443, 1472, 1544, 1560, 1601, 1625, 1650, 1657, 1672, 1686, 2276, 3149, 3159, 3168, 3172, 3183, 3185, 3195, 3196, 3209, 3211, 3573, 3678
Zero-point energy: 143.8 kcal/mol
Entropy at 298.15 K (vibrations below 60 cm^-1 counted as 60): 507.5 J/(mol K)
Rotational constants (GHz): 2.637, 0.140, 0.133